Computed bond dissociation enthalpies (isolated molecules, 298.15 K, machine-learned potential, ±0.4 kcal/mol)

**carbamoyloxirane (NC(=O)C1CO1)**

| bond | radicals formed | bond dissociation enthalpy (kcal/mol) |
| --- | --- | --- |
| N-H | [NH]C(=O)C1CO1 + hydrogen atom ([H]) | 114.8 |
| C-H | NC(=O)C1[CH]O1 + hydrogen atom ([H]) | 104.9 |
| C-H | NC(=O)[C]1CO1 + hydrogen atom ([H]) | 103.0 |
| C-N | amino radical ([NH2]) + O=[C]C1CO1 | 102.4 |
| C-C | N[C]=O + [CH]1CO1 | 94.0 |

**aminooxirane (NC1CO1)**

| bond | radicals formed | bond dissociation enthalpy (kcal/mol) |
| --- | --- | --- |
| C-H | N[C]1CO1 + hydrogen atom ([H]) | 104.3 |
| C-H | NC1[CH]O1 + hydrogen atom ([H]) | 101.5 |
| N-H | [NH]C1CO1 + hydrogen atom ([H]) | 100.4 |
| C-N | amino radical ([NH2]) + [CH]1CO1 | 97.5 |

**aminomethyloxirane (NCC1CO1)**

| bond | radicals formed | bond dissociation enthalpy (kcal/mol) |
| --- | --- | --- |
| C-H | NCC1[CH]O1 + hydrogen atom ([H]) | 103.8 |
| C-H | NC[C]1CO1 + hydrogen atom ([H]) | 103.2 |
| N-H | [NH]CC1CO1 + hydrogen atom ([H]) | 100.7 |
| C-C | [CH2]N + [CH]1CO1 | 89.5 |
| C-H | N[CH]C1CO1 + hydrogen atom ([H]) | 89.0 |
| C-N | amino radical ([NH2]) + [CH2]C1CO1 | 84.0 |

**dihydroxyboryloxirane (OB(O)C1CO1)**

| bond | radicals formed | bond dissociation enthalpy (kcal/mol) |
| --- | --- | --- |
| B-O | hydroxyl radical ([OH]) + O[B]C1CO1 | 150.8 |
| O-H | [O]B(O)C1CO1 + hydrogen atom ([H]) | 116.4 |
| C-B | O[B]O + [CH]1CO1 | 109.5 |
| C-H | OB(O)C1[CH]O1 + hydrogen atom ([H]) | 103.8 |
| C-H | OB(O)[C]1CO1 + hydrogen atom ([H]) | 96.9 |

**hydroxyoxirane (OC1CO1)**

| bond | radicals formed | bond dissociation enthalpy (kcal/mol) |
| --- | --- | --- |
| C-O | hydroxyl radical ([OH]) + [CH]1CO1 | 105.5 |
| C-H | O[C]1CO1 + hydrogen atom ([H]) | 102.7 |
| C-H | OC1[CH]O1 + hydrogen atom ([H]) | 102.1 |
| O-H | [O]C1CO1 + hydrogen atom ([H]) | 98.9 |

**silyloxirane ([SiH3]C1CO1)**

| bond | radicals formed | bond dissociation enthalpy (kcal/mol) |
| --- | --- | --- |
| C-H | [SiH3]C1[CH]O1 + hydrogen atom ([H]) | 103.7 |
| C-H | [SiH3][C]1CO1 + hydrogen atom ([H]) | 96.7 |
| Si-H | [SiH2]C1CO1 + hydrogen atom ([H]) | 92.2 |
| C-Si | [SiH3] + [CH]1CO1 | 87.7 |

**(4-pyridyl)oxirane (c1cc(C2CO2)ccn1)**

| bond | radicals formed | bond dissociation enthalpy (kcal/mol) |
| --- | --- | --- |
| C-H | [c]1cnccc1C1CO1 + hydrogen atom ([H]) | 114.4 |
| C-C | [c]1ccncc1 + [CH]1CO1 | 109.1 |
| C-H | [c]1cc(C2CO2)ccn1 + hydrogen atom ([H]) | 107.4 |
| C-H | [CH]1OC1c1ccncc1 + hydrogen atom ([H]) | 103.9 |
| C-H | c1cc([C]2CO2)ccn1 + hydrogen atom ([H]) | 96.9 |

**BrC1COCO1**

| bond | radicals formed | bond dissociation enthalpy (kcal/mol) |
| --- | --- | --- |
| C-H | Br[C]1COCO1 + hydrogen atom ([H]) | 97.1 |
| C-H | BrC1CO[CH]O1 + hydrogen atom ([H]) | 94.9 |
| C-H | BrC1[CH]OCO1 + hydrogen atom ([H]) | 91.4 |
| C-Br | bromine atom ([Br]) + [CH]1COCO1 | 68.4 |